**Bond dissociation enthalpies (computed, isolated molecules, 298.15 K, ±2 kJ/mol)**

**NCc1ccc(F)cc1**

bond: radicals formed, bond dissociation enthalpy (kJ/mol)
- C-N: [NH2] + [CH2]c1ccc(F)cc1, 306.9
- C-H: N[CH]c1ccc(F)cc1 + [H], 338.4
- C-C: [CH2]N + Fc1cc[c]cc1, 401.6
- N-H: [NH]Cc1ccc(F)cc1 + [H], 418.8
- C-H: NCc1[c]cc(F)cc1 + [H], 471.8
- C-H: NCc1c[c]c(F)cc1 + [H], 480.3
- C-F: NCc1cc[c]cc1 + [F], 530.1

**NCc1ccc(OS(=O)(=O)O)cc1**

- O-S: NCc1ccc([O])cc1 + O=[S](=O)O, 252.9
- C-N: [NH2] + [CH2]c1ccc(OS(=O)(=O)O)cc1, 308.0
- C-H: N[CH]c1ccc(OS(=O)(=O)O)cc1 + [H], 334.9
- O-S: NCc1ccc(O[S](=O)=O)cc1 + [OH], 386.0
- C-C: [CH2]N + O=S(=O)(O)Oc1cc[c]cc1, 402.8
- N-H: [NH]Cc1ccc(OS(=O)(=O)O)cc1 + [H], 418.7
- C-O: NCc1cc[c]cc1 + [O]S(=O)(=O)O, 427.9
- O-H: NCc1ccc(OS([O])(=O)=O)cc1 + [H], 456.0
- C-H: NCc1[c]cc(OS(=O)(=O)O)cc1 + [H], 473.0
- C-H: NCc1c[c]c(OS(=O)(=O)O)cc1 + [H], 482.2

**NCc1ccc(S)cc1**

- C-N: [NH2] + [CH2]c1ccc(S)cc1, 302.8
- S-H: NCc1ccc([S])cc1 + [H], 333.2
- C-H: N[CH]c1ccc(S)cc1 + [H], 334.7
- C-S: NCc1cc[c]cc1 + [SH], 367.6
- C-C: [CH2]N + Sc1cc[c]cc1, 401.1
- N-H: [NH]Cc1ccc(S)cc1 + [H], 418.6
- C-H: NCc1c[c]c(S)cc1 + [H], 470.7
- C-H: NCc1[c]cc(S)cc1 + [H], 471.6